Heats of reaction, calculated (gas phase, 298.15 K, ±0.5 kcal/mol)

| reaction | heat of reaction (kcal/mol) | Gibbs energy of reaction (kcal/mol) |
| --- | --- | --- |
| OC(O)(CCl)C(F)F + C (methane) -> CC(O)(O)CCl + FCF | 3.9 | 2.0 |
| OC(O)(CF)CC1CC1 + C (methane) -> CC(O)(O)CF + CC1CC1 (methylcyclopropane) | 3.2 | 0.9 |
| OC(O)(CF)CS -> OC(=CS)CF + O (water) | 15.3 | 3.5 |
| OC(O)(F)CC1CO1 + ClCl (chlorine) -> OC(O)(F)CC1(Cl)CO1 + Cl (hydrogen chloride) | -29.3 | -28.2 |
| OC(O)(S)CBr + N (ammonia) -> NCC(O)(O)S + Br (hydrogen bromide) | 0.9 | 1.7 |
| OC(O)CC1CC1 -> O=C(O)CC1CC1 (carboxymethylcyclopropane) + [H][H] (hydrogen) | 2.5 | -6.7 |
| OC(O)CC1CCC1 -> OC=CC1CCC1 + O (water) | 15.4 | 4.1 |
| OC(O)CC1CO1 -> OC=CC1CO1 + O (water) | 13.7 | 2.5 |
| OC(O)CS + C (methane) -> CC(O)O + CS (methanethiol) | 5.2 | 2.7 |
| OC(O)Cc1ccco1 + C (methane) -> CCc1ccco1 (2-ethylfuran) + OCO | 8.2 | 6.0 |
| OC(O)Cc1cccs1 + ClCl (chlorine) -> OC(O)Cc1cc(Cl)cs1 + Cl (hydrogen chloride) | -27.4 | -27.0 |
| C#CC(O)(CSC)OC + C (methane) -> C#CC (propyne) + COC(O)CSC | 0.7 | -0.7 |